Tautomeric equilibria, computed (gas phase, 298.15 K, machine-learned potential, ±0.5 kcal/mol):

{"tautomer_a": "CN(C)CC(=O)NCC(F)(F)F", "tautomer_b": "CN(C)CC(O)=NCC(F)(F)F", "delta_h_a_to_b_kcal_per_mol": 12.1, "delta_g_a_to_b_kcal_per_mol": 12.2, "b_at_equilibrium": "<1"}
{"tautomer_a": "CN(C)CC(=O)NCC(F)(F)F", "tautomer_b": "CN(C)C=C(O)NCC(F)(F)F", "delta_h_a_to_b_kcal_per_mol": 23.4, "delta_g_a_to_b_kcal_per_mol": 23.3, "b_at_equilibrium": "<1"}
{"tautomer_a": "CN(C)CC(=O)NCC(N)=O", "tautomer_b": "CN(C)CC(=O)NC=C(N)O", "delta_h_a_to_b_kcal_per_mol": 19.8, "delta_g_a_to_b_kcal_per_mol": 20.2, "b_at_equilibrium": "<1"}
{"tautomer_a": "CN(C)CC(=O)NCC(N)=O", "tautomer_b": "CN(C)CC(=O)NCC(=N)O", "delta_h_a_to_b_kcal_per_mol": 11.7, "delta_g_a_to_b_kcal_per_mol": 12.1, "b_at_equilibrium": "<1"}
{"tautomer_a": "CN(C)CC(=O)NCC(N)=O", "tautomer_b": "CN(C)CC(O)=NC=C(N)O", "delta_h_a_to_b_kcal_per_mol": 30.1, "delta_g_a_to_b_kcal_per_mol": 30.1, "b_at_equilibrium": "<1"}
{"tautomer_a": "CN(C)CC(=O)NCC(N)=O", "tautomer_b": "CN(C)C=C(O)NC=C(N)O", "delta_h_a_to_b_kcal_per_mol": 47.9, "delta_g_a_to_b_kcal_per_mol": 47.1, "b_at_equilibrium": "<1"}
{"tautomer_a": "CN(C)CC(=O)NCC1CC1", "tautomer_b": "CN(C)C=C(O)NCC1CC1", "delta_h_a_to_b_kcal_per_mol": 23.0, "delta_g_a_to_b_kcal_per_mol": 22.6, "b_at_equilibrium": "<1"}
{"tautomer_a": "CN(C)CC(=O)NCC1CC1", "tautomer_b": "CN(C)CC(O)=NCC1CC1", "delta_h_a_to_b_kcal_per_mol": 13.6, "delta_g_a_to_b_kcal_per_mol": 13.8, "b_at_equilibrium": "<1"}
{"tautomer_a": "CN(C)CC(=O)NCCO", "tautomer_b": "CN(C)CC(O)=NCCO", "delta_h_a_to_b_kcal_per_mol": 12.9, "delta_g_a_to_b_kcal_per_mol": 12.7, "b_at_equilibrium": "<1"}
{"tautomer_a": "CN(C)CC(=O)NCCO", "tautomer_b": "CN(C)C=C(O)NCCO", "delta_h_a_to_b_kcal_per_mol": 23.8, "delta_g_a_to_b_kcal_per_mol": 23.2, "b_at_equilibrium": "<1"}
{"tautomer_a": "CN(C)CC(=O)NCCl", "tautomer_b": "CN(C)C=C(O)NCCl", "delta_h_a_to_b_kcal_per_mol": 20.8, "delta_g_a_to_b_kcal_per_mol": 20.7, "b_at_equilibrium": "<1"}
{"tautomer_a": "CN(C)CC(=O)NCCl", "tautomer_b": "CN(C)CC(O)=NCCl", "delta_h_a_to_b_kcal_per_mol": 14.1, "delta_g_a_to_b_kcal_per_mol": 14.4, "b_at_equilibrium": "<1"}
{"tautomer_a": "CN(C)CC(=O)NCF", "tautomer_b": "CN(C)C=C(O)NCF", "delta_h_a_to_b_kcal_per_mol": 20.7, "delta_g_a_to_b_kcal_per_mol": 20.6, "b_at_equilibrium": "<1"}
{"tautomer_a": "CN(C)CC(=O)NCF", "tautomer_b": "CN(C)CC(O)=NCF", "delta_h_a_to_b_kcal_per_mol": 13.7, "delta_g_a_to_b_kcal_per_mol": 13.8, "b_at_equilibrium": "<1"}